# Calculated conformers (isolated molecules, atoms numbered as in the SMILES, hydrogens last, ±0.4 kJ/mol)

## C=CO[C@H](/C=C\OC)c1ccc(C#N)cc1

conformer: shape | relative energy (kJ/mol)
1: C1-C2-O3-C4 -1°; C2-O3-C4-C5 -76°; O3-C4-C5-C6 130°; C5-C6-O7-C8 -168°; O3-C4-C9-C10 -168° | 0.0
2: C1-C2-O3-C4 -4°; C2-O3-C4-C5 -163°; O3-C4-C5-C6 141°; C5-C6-O7-C8 -162°; O3-C4-C9-C10 -160° | 0.9
3: C1-C2-O3-C4 -170°; C2-O3-C4-C5 -165°; O3-C4-C5-C6 143°; C5-C6-O7-C8 -164°; O3-C4-C9-C10 -161° | 6.8
4: C1-C2-O3-C4 167°; C2-O3-C4-C5 -70°; O3-C4-C5-C6 117°; C5-C6-O7-C8 -178°; O3-C4-C9-C10 3° | 6.9

## C=CO[C@H](/C=C/Oc1ccccc1)C(F)(F)F

1: C1-C2-O3-C4 7°; C2-O3-C4-C5 -82°; O3-C4-C5-C6 -8°; C5-C6-O7-C8 -151°; C6-O7-C8-C9 -153° | 0.0
2: C1-C2-O3-C4 0°; C2-O3-C4-C5 -81°; O3-C4-C5-C6 128°; C5-C6-O7-C8 1°; C6-O7-C8-C9 -99° | 0.8
3: C1-C2-O3-C4 9°; C2-O3-C4-C5 -84°; O3-C4-C5-C6 -10°; C5-C6-O7-C8 153°; C6-O7-C8-C9 151° | 1.7
4: C1-C2-O3-C4 8°; C2-O3-C4-C5 -83°; O3-C4-C5-C6 -14°; C5-C6-O7-C8 3°; C6-O7-C8-C9 -102° | 2.3
5: C1-C2-O3-C4 -170°; C2-O3-C4-C5 -150°; O3-C4-C5-C6 5°; C5-C6-O7-C8 155°; C6-O7-C8-C9 -30° | 6.4

## C=CO[C@H](/C=C\Oc1ccccc1)OC

1: C1-C2-O3-C4 6°; C2-O3-C4-C5 -84°; O3-C4-C5-C6 123°; C5-C6-O7-C8 147°; C6-O7-C8-C9 -30° | 0.0
2: C1-C2-O3-C4 -171°; C2-O3-C4-C5 61°; O3-C4-C5-C6 95°; C5-C6-O7-C8 153°; C6-O7-C8-C9 -32° | 3.6
3: C1-C2-O3-C4 173°; C2-O3-C4-C5 -78°; O3-C4-C5-C6 105°; C5-C6-O7-C8 150°; C6-O7-C8-C9 -30° | 4.3
4: C1-C2-O3-C4 178°; C2-O3-C4-C5 -171°; O3-C4-C5-C6 139°; C5-C6-O7-C8 152°; C6-O7-C8-C9 155° | 7.4
5: C1-C2-O3-C4 2°; C2-O3-C4-C5 -81°; O3-C4-C5-C6 127°; C5-C6-O7-C8 -150°; C6-O7-C8-C9 -151° | 8.5

## C=CO[C@H](/C=C/Oc1ccccc1)OC(C)=O

1: C1-C2-O3-C4 -3°; C2-O3-C4-C5 -166°; O3-C4-C5-C6 137°; C5-C6-O7-C8 -152°; C6-O7-C8-C9 28° | 0.0
2: C1-C2-O3-C4 -171°; C2-O3-C4-C5 -170°; O3-C4-C5-C6 138°; C5-C6-O7-C8 -151°; C6-O7-C8-C9 -157° | 3.6
3: C1-C2-O3-C4 -171°; C2-O3-C4-C5 -157°; O3-C4-C5-C6 10°; C5-C6-O7-C8 155°; C6-O7-C8-C9 153° | 6.2
4: C1-C2-O3-C4 -166°; C2-O3-C4-C5 -168°; O3-C4-C5-C6 126°; C5-C6-O7-C8 155°; C6-O7-C8-C9 151° | 6.3
5: C1-C2-O3-C4 -168°; C2-O3-C4-C5 -161°; O3-C4-C5-C6 2°; C5-C6-O7-C8 -158°; C6-O7-C8-C9 -153° | 6.6

## C=CO[C@H](/C=C/Oc1ccccc1)c1cccs1

1: C1-C2-O3-C4 -3°; C2-O3-C4-C5 -162°; O3-C4-C5-C6 -131°; C5-C6-O7-C8 -153°; C6-O7-C8-C9 26° | 0.0
2: C1-C2-O3-C4 -4°; C2-O3-C4-C5 -160°; O3-C4-C5-C6 -122°; C5-C6-O7-C8 155°; C6-O7-C8-C9 154° | 1.7
3: C1-C2-O3-C4 8°; C2-O3-C4-C5 -80°; O3-C4-C5-C6 -8°; C5-C6-O7-C8 -147°; C6-O7-C8-C9 25° | 3.1
4: C1-C2-O3-C4 1°; C2-O3-C4-C5 -78°; O3-C4-C5-C6 -134°; C5-C6-O7-C8 -152°; C6-O7-C8-C9 -156° | 4.4
5: C1-C2-O3-C4 -170°; C2-O3-C4-C5 -167°; O3-C4-C5-C6 -134°; C5-C6-O7-C8 -152°; C6-O7-C8-C9 26° | 4.8

## C=CO[C@H](/C=C/P(C)C)C(C)=O

1: C1-C2-O3-C4 -3°; C2-O3-C4-C5 -168°; O3-C4-C5-C6 -4°; C5-C6-P7-C8 130°; O3-C4-C10-C11 31° | 0.0
2: C1-C2-O3-C4 -2°; C2-O3-C4-C5 -170°; O3-C4-C5-C6 148°; C5-C6-P7-C8 133°; O3-C4-C10-C11 35° | 3.5
3: C1-C2-O3-C4 6°; C2-O3-C4-C5 -82°; O3-C4-C5-C6 -5°; C5-C6-P7-C8 -126°; O3-C4-C10-C11 24° | 4.3